Calculated electron affinities of radicals (isolated molecules, 298.15 K, from a machine-learned potential, ±1.9 kJ/mol)

radical: anion; electron affinity (kJ/mol)
N#CCN=CC[NH]: N#CCN=CC[NH-]; 148
N#C[CH]N=CCN: N#C[CH-]N=CCN; 183
NC(=O)[CH]N=CCO: NC(=O)[CH-]N=CCO; 185
NC(=O)[CH]N=CBr: NC(=O)[CH-]N=CBr; 213
N#C[CH]N=CCF: N#C[CH-]N=CCF; 217
N#C[CH]CN=C[N+](=O)[O-]: N#C[CH-]CN=C[N+](=O)[O-]; 229
N#C[CH]N=Cc1ccc(C(F)(F)F)cc1: N#C[CH-]N=Cc1ccc(C(F)(F)F)cc1; 244
NC(=O)CN=CC[O]: NC(=O)CN=CC[O-]; 269
NC(=O)[CH]N=CC(=O)O: NC(=O)[CH-]N=CC(=O)O; 272
N#Cc1ccc(C=N[CH]C=O)cc1: N#Cc1ccc(C=N[CH-]C=O)cc1; 276
N#C[CH]N=CC(=O)O: N#C[CH-]N=CC(=O)O; 295
[NH]C(=O)CN=CBr: [NH-]C(=O)CN=CBr; 316
[NH]C(=O)CN=CCO: [NH-]C(=O)CN=CCO; 322
[NH]C(=O)C=NCc1ccncc1: [NH-]C(=O)C=NCc1ccncc1; 340
NC(=O)CN=CC([O])=O: NC(=O)CN=CC(=O)[O-]; 397